## Computed conformers (gas phase, atoms numbered as in the SMILES, hydrogens last, from a machine-learned potential, ±0.4 kJ/mol)

### CC(=O)N1C[C@@H](C=O)[C@H](/C=C(/NO)c2cnsn2)C1

conformer: shape, relative energy (kJ/mol)
- 1: C1-C2-N4-C5 1°; C5-C6-C7-O8 -3°; C6-C9-C10-C11 110°; C10-C11-N12-O13 117°; C11-N12-O13-H30 129°, 0.00
- 2: C1-C2-N4-C5 2°; C5-C6-C7-O8 98°; C6-C9-C10-C11 132°; C10-C11-N12-O13 -20°; C11-N12-O13-H30 125°, 0.71
- 3: C1-C2-N4-C5 178°; C5-C6-C7-O8 -126°; C6-C9-C10-C11 116°; C10-C11-N12-O13 120°; C11-N12-O13-H30 130°, 4.20
- 4: C1-C2-N4-C5 177°; C5-C6-C7-O8 3°; C6-C9-C10-C11 128°; C10-C11-N12-O13 22°; C11-N12-O13-H30 -125°, 4.23
- 5: C1-C2-N4-C5 0°; C5-C6-C7-O8 -137°; C6-C9-C10-C11 125°; C10-C11-N12-O13 -19°; C11-N12-O13-H30 122°, 5.40

### C=CC#CCOC(F)(F)F

- 1: C4-C5-O6-C7 180°; C5-O6-C7-F8 60°, 0.00
- 2: C4-C5-O6-C7 180°; C5-O6-C7-F8 -60°, 0.04
- 3: C4-C5-O6-C7 -91°; C5-O6-C7-F8 56°, 0.93
- 4: C4-C5-O6-C7 92°; C5-O6-C7-F8 -177°, 1.16
- 5: C4-C5-O6-C7 90°; C5-O6-C7-F8 -56°, 1.18

### CSC(=C=O)CCC(C)=O

- 1: C1-S2-C3-C4 -105°; S2-C3-C6-C7 43°; C3-C6-C7-C8 -79°; C6-C7-C8-C9 151°, 0.00
- 2: C1-S2-C3-C4 -103°; S2-C3-C6-C7 74°; C3-C6-C7-C8 70°; C6-C7-C8-C9 -168°, 1.89
- 3: C1-S2-C3-C4 100°; S2-C3-C6-C7 -65°; C3-C6-C7-C8 174°; C6-C7-C8-C9 175°, 5.36
- 4: C1-S2-C3-C4 99°; S2-C3-C6-C7 154°; C3-C6-C7-C8 -70°; C6-C7-C8-C9 161°, 6.56
- 5: C1-S2-C3-C4 -99°; S2-C3-C6-C7 -152°; C3-C6-C7-C8 69°; C6-C7-C8-C9 -159°, 6.56

### N[C@@H]1CC[C@@](F)(Br)[C@@H](C[C@@H](O)CCO)C1

- 1: H16-N1-C2-C3 -60°; C5-C8-C9-C10 -133°; C8-C9-C10-O11 177°; C9-C10-O11-H27 -56°; C9-C10-C12-C13 -176°; N1 on C2 axial; F6 on C5 equatorial; Br7 on C5 axial; C9 on C8 equatorial; hydrogen bond O14-H···O11 1.99 Å, 0.00
- 2: H16-N1-C2-C3 -53°; C5-C8-C9-C10 -155°; C8-C9-C10-O11 60°; C9-C10-O11-H27 79°; C9-C10-C12-C13 -52°; N1 on C2 axial; F6 on C5 equatorial; Br7 on C5 axial; C9 on C8 equatorial; hydrogen bond O11-H···O14 1.98 Å, 1.52
- 3: H16-N1-C2-C3 -74°; C5-C8-C9-C10 -173°; C8-C9-C10-O11 50°; C9-C10-O11-H27 -73°; C9-C10-C12-C13 -73°; N1 on C2 axial; F6 on C5 equatorial; Br7 on C5 axial; C9 on C8 equatorial; hydrogen bond O14-H···O11 2.00 Å, 7.37
- 4: H16-N1-C2-C3 -59°; C5-C8-C9-C10 -131°; C8-C9-C10-O11 -55°; C9-C10-O11-H27 80°; C9-C10-C12-C13 61°; N1 on C2 axial; F6 on C5 equatorial; Br7 on C5 axial; C9 on C8 equatorial, 10.72
- 5: H16-N1-C2-C3 -65°; C5-C8-C9-C10 -164°; C8-C9-C10-O11 58°; C9-C10-O11-H27 57°; C9-C10-C12-C13 -57°; N1 on C2 axial; F6 on C5 equatorial; Br7 on C5 axial; C9 on C8 equatorial, 10.97

### N[C@@H]1CC[C@@](F)(Br)[C@@H](C[C@H](O)CCO)C1

- 1: H16-N1-C2-C3 -63°; C5-C8-C9-C10 -53°; C8-C9-C10-O11 -53°; C9-C10-O11-H27 78°; C9-C10-C12-C13 66°; N1 on C2 axial; F6 on C5 equatorial; Br7 on C5 axial; C9 on C8 equatorial, 0.00
- 2: H16-N1-C2-C3 -68°; C5-C8-C9-C10 -174°; C8-C9-C10-O11 35°; C9-C10-O11-H27 -172°; C9-C10-C12-C13 -166°; N1 on C2 axial; F6 on C5 equatorial; Br7 on C5 axial; C9 on C8 equatorial; hydrogen bond O11-H···O14 1.96 Å, 1.30
- 3: H16-N1-C2-C3 -177°; C5-C8-C9-C10 -150°; C8-C9-C10-O11 -159°; C9-C10-O11-H27 -165°; C9-C10-C12-C13 -169°; N1 on C2 axial; F6 on C5 equatorial; Br7 on C5 axial; C9 on C8 equatorial; hydrogen bond O11-H···O14 1.97 Å, 1.64
- 4: H16-N1-C2-C3 -179°; C5-C8-C9-C10 174°; C8-C9-C10-O11 178°; C9-C10-O11-H27 59°; C9-C10-C12-C13 177°; N1 on C2 equatorial; F6 on C5 axial; Br7 on C5 equatorial; C9 on C8 axial; hydrogen bond O14-H···O11 1.99 Å, 6.17
- 5: H16-N1-C2-C3 -55°; C5-C8-C9-C10 175°; C8-C9-C10-O11 178°; C9-C10-O11-H27 66°; C9-C10-C12-C13 -176°; N1 on C2 equatorial; F6 on C5 axial; Br7 on C5 equatorial; C9 on C8 axial, 10.49

### N[C@@H]1CC[C@](F)(Br)[C@@H](C[C@H](O)CCO)C1

- 1: H16-N1-C2-C3 -66°; C5-C8-C9-C10 -136°; C8-C9-C10-O11 -60°; C9-C10-O11-H27 167°; C9-C10-C12-C13 164°; N1 on C2 axial; F6 on C5 axial; Br7 on C5 equatorial; C9 on C8 equatorial, 0.00
- 2: H16-N1-C2-C3 -175°; C5-C8-C9-C10 -114°; C8-C9-C10-O11 -66°; C9-C10-O11-H27 176°; C9-C10-C12-C13 -66°; N1 on C2 axial; F6 on C5 axial; Br7 on C5 equatorial; C9 on C8 equatorial, 8.64
- 3: H16-N1-C2-C3 -61°; C5-C8-C9-C10 43°; C8-C9-C10-O11 -173°; C9-C10-O11-H27 -166°; C9-C10-C12-C13 -173°; N1 on C2 axial; F6 on C5 axial; Br7 on C5 equatorial; C9 on C8 equatorial; hydrogen bond O11-H···O14 1.93 Å, 9.38
- 4: H16-N1-C2-C3 -179°; C5-C8-C9-C10 179°; C8-C9-C10-O11 176°; C9-C10-O11-H27 51°; C9-C10-C12-C13 58°; N1 on C2 equatorial; F6 on C5 equatorial; Br7 on C5 axial; C9 on C8 axial; hydrogen bond O14-H···O11 1.99 Å, 11.35
- 5: H16-N1-C2-C3 -63°; C5-C8-C9-C10 -71°; C8-C9-C10-O11 -49°; C9-C10-O11-H27 82°; C9-C10-C12-C13 -60°; N1 on C2 axial; F6 on C5 axial; Br7 on C5 equatorial; C9 on C8 equatorial, 13.15